# Molecules in contact, calculated (isolated molecules, best geometry found, against the relaxed molecules far apart, ±0.4 kJ/mol)

pair: binding energy (kJ/mol) | closest contact
- CCC[N+](=O)[O-] with dimethylamine, CNC: 23 | O···H 2.63 Å
- C=C([SiH3])/C=C/F with hydrogen cyanide, C#N: 12 | F···H 2.45 Å
- hydroxide, [OH-] with hydrogen, [H][H]: 23 | O···H 1.91 Å
- F[C@@H]1CCO1 with acetaldehyde, CC=O: 23 | H···H 2.63 Å
- ClC[C@@H]1C=CC1 with 2-pyridone, O=c1cccc[nH]1: 32 | H···O 2.32 Å
- CC#CF with chlorobenzene, Clc1ccccc1: 12 | H···C 2.89 Å
- pyridinium, c1cc[nH+]cc1 with carbon disulfide, S=C=S: 29 | H···S 2.40 Å
- methanol, CO with bromomethane, CBr: 17 | H···H 2.43 Å